Geometry and vibrations (computed, gas phase, Å, at the energy minimum)

C=C(C)C=C=CCCl, C7H9Cl

Harmonic vibrations (cm^-1): 36, 58, 114, 158, 178, 214, 321, 359, 407, 482, 539, 598, 685, 740, 808, 832, 895, 908, 915, 984, 1040, 1049, 1068, 1139, 1190, 1272, 1301, 1335, 1410, 1431, 1464, 1485, 1491, 1500, 1681, 2008, 3039, 3095, 3101, 3137, 3147, 3151, 3153, 3168, 3240
Zero-point energy: 3.740 eV
Entropy at 298.15 K (vibrations below 60 cm^-1 counted as 60): 402.8 J/(mol K)
Rotational constants (GHz): 3.939, 0.679, 0.605

17
C7H9Cl
C -0.529 -0.919 -0.633
C -1.102 0.129 -0.085
C 1.540 -0.659 0.810
C -1.443 2.560 -0.108
C 1.311 -2.484 -0.871
H 0.970 -0.659 1.740
Cl -0.600 3.609 1.081
H 0.755 -3.005 -1.639
H -1.060 -1.461 -1.408
H 2.291 -2.861 -0.617
H 2.513 -1.107 0.995
H -2.263 1.102 1.338
H -2.388 3.052 -0.320
C 0.802 -1.407 -0.258
C -1.646 1.190 0.452
H -0.830 2.534 -1.002
H 1.679 0.385 0.526

C=C(C)C=C=CN, C6H9N

Harmonic vibrations (cm^-1): 75, 82, 172, 185, 257, 300, 346, 399, 504, 542, 617, 702, 739, 817, 832, 901, 916, 960, 1020, 1038, 1068, 1175, 1225, 1315, 1341, 1414, 1442, 1482, 1484, 1501, 1655, 1678, 2008, 3038, 3101, 3125, 3134, 3146, 3164, 3237, 3542, 3645
Zero-point energy: 3.678 eV
Entropy at 298.15 K (vibrations below 60 cm^-1 counted as 60): 371.1 J/(mol K)
Rotational constants (GHz): 6.727, 1.279, 1.145

16
C6H9N
C 0.788 -0.719 -0.219
H -2.134 -1.928 0.714
N -2.721 -1.049 -1.105
H -3.394 -1.783 -1.260
H -0.493 1.752 0.138
C -1.747 -1.403 -0.150
H -0.223 1.069 1.727
H 2.981 1.786 0.592
H 1.533 -1.393 -0.633
H 3.293 0.141 -0.195
H -2.317 -0.758 -1.981
C 1.282 0.566 0.291
C 0.281 1.517 0.870
C 2.590 0.848 0.226
C -0.477 -1.085 -0.200
H 0.760 2.440 1.186

C=C(C)C=C=CS(C)(=O)=O, C7H10O2S

Harmonic vibrations (cm^-1): 33, 55, 58, 136, 162, 197, 209, 272, 298, 347, 359, 388, 433, 478, 526, 539, 625, 685, 749, 761, 805, 835, 886, 918, 974, 979, 984, 1040, 1072, 1099, 1179, 1236, 1319, 1351, 1377, 1391, 1421, 1458, 1462, 1462, 1487, 1502, 1682, 2000, 3034, 3060, 3096, 3138, 3152, 3162, 3165, 3176, 3179, 3244
Zero-point energy: 4.255 eV
Entropy at 298.15 K (vibrations below 60 cm^-1 counted as 60): 444.2 J/(mol K)
Rotational constants (GHz): 2.733, 0.557, 0.527

20
C7H10O2S
H 1.733 2.633 0.430
S -1.684 -1.537 -1.222
H 2.033 1.002 -0.187
H 0.421 1.693 -0.297
C 0.356 -0.266 1.705
C -1.250 -0.766 -2.752
H 1.611 2.712 2.822
H 0.911 1.286 3.770
O -2.485 -0.617 -0.475
H 0.051 -0.662 2.667
H -0.545 -1.400 -3.283
C 1.175 1.724 2.818
C -0.121 -1.715 -0.419
O -2.161 -2.854 -1.519
C 0.966 1.065 1.671
C 0.147 -1.003 0.641
H 0.538 -2.466 -0.837
H -2.176 -0.678 -3.316
H -0.831 0.215 -2.547
C 1.311 1.636 0.330

C=C(C)C=C=Cc1ccc(C#N)cc1, C13H11N

Harmonic vibrations (cm^-1): 32, 40, 51, 86, 123, 160, 170, 192, 282, 295, 346, 370, 408, 417, 442, 505, 532, 550, 562, 627, 658, 694, 734, 740, 804, 830, 845, 854, 864, 904, 916, 977, 981, 993, 1038, 1039, 1069, 1100, 1130, 1195, 1222, 1225, 1279, 1311, 1329, 1342, 1405, 1422, 1448, 1468, 1485, 1500, 1547, 1609, 1656, 1681, 1991, 2279, 3036, 3098, 3137, 3141, 3141, 3149, 3186, 3187, 3209, 3211, 3241
Zero-point energy: 5.362 eV
Entropy at 298.15 K (vibrations below 60 cm^-1 counted as 60): 481.1 J/(mol K)
Rotational constants (GHz): 1.973, 0.264, 0.247

25
C13H11N
H 0.494 -4.139 -2.727
H -0.533 -0.147 -2.539
H 0.300 3.380 3.258
N -2.992 3.194 4.379
C 0.525 0.747 1.116
C 0.003 2.509 2.693
C -1.296 2.017 2.811
C 0.479 -2.035 -2.546
H -0.138 -3.204 -4.193
H 1.082 -0.093 -3.217
H -2.695 0.515 2.180
C 0.266 -3.189 -3.191
C 1.507 0.104 0.231
H 2.486 0.568 0.173
H -1.081 -0.610 0.680
C -2.233 2.668 3.679
C 0.178 -0.700 -3.155
C -1.686 0.889 2.082
C 0.902 1.874 1.849
C -0.782 0.263 1.244
H -0.237 -0.813 -4.153
C 1.275 -0.977 -0.478
H 1.238 -3.025 -0.748
H 1.910 2.256 1.757
C 1.027 -2.054 -1.185

C=C(C)C=C=Cc1ccc(OC)cc1, C13H14O

Harmonic vibrations (cm^-1): 29, 41, 52, 80, 120, 139, 187, 205, 221, 267, 324, 342, 357, 382, 421, 424, 482, 498, 542, 572, 628, 658, 696, 735, 762, 802, 827, 830, 849, 853, 899, 912, 948, 980, 983, 1029, 1038, 1068, 1082, 1102, 1129, 1183, 1193, 1213, 1225, 1273, 1292, 1322, 1338, 1343, 1408, 1424, 1452, 1471, 1480, 1484, 1500, 1506, 1518, 1554, 1628, 1661, 1680, 1991, 3022, 3037, 3090, 3099, 3134, 3135, 3136, 3147, 3159, 3175, 3179, 3205, 3220, 3238
Zero-point energy: 6.299 eV
Entropy at 298.15 K (vibrations below 60 cm^-1 counted as 60): 492.5 J/(mol K)
Rotational constants (GHz): 2.087, 0.252, 0.240

28
C13H14O
C 0.920 -4.990 -1.035
C 0.715 -3.880 -0.313
C -1.070 1.481 1.252
H 0.462 2.088 -2.224
H 0.393 5.287 0.811
H -0.028 -0.221 -1.471
H 1.856 -5.527 -0.983
H -1.547 -1.048 1.909
C -0.848 -2.078 0.263
C -1.095 -0.972 0.925
C -0.796 2.784 0.836
C -0.566 -3.172 -0.409
H -1.500 1.323 2.233
C -0.243 2.994 -0.421
H -1.249 5.416 0.132
C 0.032 1.901 -1.250
H -1.017 3.608 1.496
H -1.314 -3.588 -1.077
H 2.005 -2.291 0.315
O 0.065 4.215 -0.935
H 0.117 6.204 -0.687
C 1.754 -3.312 0.604
C -0.801 0.385 0.441
H 1.378 -3.268 1.627
C -0.188 5.336 -0.112
H 2.658 -3.916 0.588
H 0.153 -5.380 -1.691
C -0.243 0.619 -0.824

C=C(C)C=C=Cc1ccccc1, C12H12

Harmonic vibrations (cm^-1): 35, 48, 56, 128, 152, 190, 270, 298, 353, 385, 410, 446, 462, 537, 588, 626, 654, 694, 708, 762, 818, 823, 835, 858, 900, 912, 933, 980, 989, 1005, 1017, 1038, 1048, 1068, 1093, 1111, 1172, 1197, 1221, 1280, 1318, 1336, 1356, 1407, 1426, 1458, 1485, 1493, 1500, 1533, 1630, 1650, 1680, 1992, 3036, 3098, 3134, 3137, 3138, 3148, 3173, 3176, 3188, 3197, 3208, 3239
Zero-point energy: 5.408 eV
Entropy at 298.15 K (vibrations below 60 cm^-1 counted as 60): 443.2 J/(mol K)
Rotational constants (GHz): 2.538, 0.405, 0.383

24
C12H12
C -2.291 1.877 -0.188
H 3.049 0.404 -0.671
H -2.229 2.734 0.470
H 0.764 -1.759 1.495
H 0.041 2.260 1.011
H -0.386 -0.660 -1.367
H 4.170 -2.533 1.311
H 4.568 -1.334 -0.041
C -3.483 1.588 -0.842
C -2.445 -0.321 -1.874
C -3.564 0.488 -1.687
H -4.490 0.260 -2.196
C 1.214 0.759 0.217
C -1.165 1.073 -0.370
H -2.502 -1.178 -2.529
C -1.255 -0.032 -1.221
C 0.080 1.409 0.340
H 1.532 -0.713 2.672
H 2.093 -2.383 2.487
C 2.338 0.092 0.088
C 2.704 -1.064 0.915
H -4.346 2.221 -0.692
C 3.879 -1.677 0.718
C 1.723 -1.511 1.954